Bond dissociation enthalpies (calculated, gas phase, 298.15 K, machine-learned potential, ±2 kJ/mol)

CNS(=O)(=O)COC:

bond  radicals formed           bond dissociation enthalpy (kJ/mol)
C-S   CN[S](=O)=O + [CH2]OC     289.3
N-S   C[NH] + COC[S](=O)=O      308.2
C-O   CNS(=O)(=O)C[O] + [CH3]   359.8
C-O   [CH2]S(=O)(=O)NC + C[O]   361.8
C-N   [CH3] + COCS([NH])(=O)=O  373.6
C-H   [CH2]NS(=O)(=O)COC + [H]  400.1
C-H   CNS(=O)(=O)[CH]OC + [H]   401.9
C-H   [CH2]OCS(=O)(=O)NC + [H]  413.0
N-H   C[N]S(=O)(=O)COC + [H]    424.8

CNS(=O)(=O)C[N+](=O)[O-]:

bond  radicals formed                     bond dissociation enthalpy (kJ/mol)
C-N   [CH2]S(=O)(=O)NC + O=[N+][O-]       237.5
C-S   CN[S](=O)=O + [CH2][N+](=O)[O-]     282.0
N-S   C[NH] + O=[N+]([O-])C[S](=O)=O      329.5
C-N   [CH3] + [NH]S(=O)(=O)C[N+](=O)[O-]  387.5
C-H   [CH2]NS(=O)(=O)C[N+](=O)[O-] + [H]  402.6
C-H   CNS(=O)(=O)[CH][N+](=O)[O-] + [H]   423.5
N-H   C[N]S(=O)(=O)C[N+](=O)[O-] + [H]    435.1

CNS(C)(=O)=O:

bond  radicals formed         bond dissociation enthalpy (kJ/mol)
C-S   CN[S](=O)=O + [CH3]     310.2
N-S   C[NH] + C[S](=O)=O      312.3
C-N   [CH3] + CS([NH])(=O)=O  363.3
C-H   [CH2]NS(C)(=O)=O + [H]  399.4
N-H   C[N]S(C)(=O)=O + [H]    414.8
C-H   [CH2]S(=O)(=O)NC + [H]  435.2

COCNS(=O)(=O)CN:

bond  radicals formed             bond dissociation enthalpy (kJ/mol)
C-S   COCN[S](=O)=O + [CH2]N      294.6
N-S   COC[NH] + NC[S](=O)=O       311.0
C-O   [CH3] + NCS(=O)(=O)NC[O]    354.8
C-O   C[O] + [CH2]NS(=O)(=O)CN    359.5
C-N   [CH2]OC + [NH]S(=O)(=O)CN   376.6
C-N   [CH2]S(=O)(=O)NCOC + [NH2]  379.4
C-H   COCNS(=O)(=O)[CH]N + [H]    385.8
C-H   CO[CH]NS(=O)(=O)CN + [H]    400.8
C-H   [CH2]OCNS(=O)(=O)CN + [H]   406.6
N-H   COC[N]S(=O)(=O)CN + [H]     432.4
N-H   COCNS(=O)(=O)C[NH] + [H]    435.2

COCS(=O)(=O)NCN:

bond  radicals formed             bond dissociation enthalpy (kJ/mol)
C-S   [CH2]OC + NCN[S](=O)=O      289.1
N-S   COC[S](=O)=O + [NH]CN       309.9
C-N   [CH2]NS(=O)(=O)COC + [NH2]  355.0
C-O   [CH3] + NCNS(=O)(=O)C[O]    357.7
C-N   COCS([NH])(=O)=O + [CH2]N   363.9
C-O   C[O] + [CH2]S(=O)(=O)NCN    365.7
C-H   COCS(=O)(=O)N[CH]N + [H]    392.2
C-H   CO[CH]S(=O)(=O)NCN + [H]    402.6
C-H   [CH2]OCS(=O)(=O)NCN + [H]   410.9
N-H   COCS(=O)(=O)NC[NH] + [H]    429.6
N-H   COCS(=O)(=O)[N]CN + [H]     430.6

COCS(=O)(=O)NCO:

bond  radicals formed            bond dissociation enthalpy (kJ/mol)
C-S   [CH2]OC + O=[S](=O)NCO     298.5
N-S   COC[S](=O)=O + [NH]CO      314.8
C-O   [CH3] + [O]CS(=O)(=O)NCO   358.3
C-O   C[O] + [CH2]S(=O)(=O)NCO   359.0
C-N   COCS([NH])(=O)=O + [CH2]O  389.0
C-H   COCS(=O)(=O)N[CH]O + [H]   397.9
C-O   [CH2]NS(=O)(=O)COC + [OH]  398.0
C-H   CO[CH]S(=O)(=O)NCO + [H]   400.8
C-H   [CH2]OCS(=O)(=O)NCO + [H]  409.7
N-H   COCS(=O)(=O)[N]CO + [H]    444.1
O-H   COCS(=O)(=O)NC[O] + [H]    449.3

COCS(=O)(=O)NCS:

bond  radicals formed            bond dissociation enthalpy (kJ/mol)
C-S   [CH2]NS(=O)(=O)COC + [SH]  288.1
C-S   [CH2]OC + O=[S](=O)NCS     290.0
N-S   COC[S](=O)=O + [NH]CS      300.0
C-N   COCS([NH])(=O)=O + [CH2]S  347.2
C-O   C[O] + [CH2]S(=O)(=O)NCS   354.8
C-O   [CH3] + [O]CS(=O)(=O)NCS   357.1
S-H   COCS(=O)(=O)NC[S] + [H]    362.5
C-H   COCS(=O)(=O)N[CH]S + [H]   386.1
C-H   CO[CH]S(=O)(=O)NCS + [H]   401.1
C-H   [CH2]OCS(=O)(=O)NCS + [H]  405.0
N-H   COCS(=O)(=O)[N]CS + [H]    437.8

CS(=O)(=O)NCC(N)=O:

bond  radicals formed               bond dissociation enthalpy (kJ/mol)
N-S   C[S](=O)=O + [NH]CC(N)=O      306.6
C-S   [CH3] + NC(=O)CN[S](=O)=O     313.0
C-C   [CH2]NS(C)(=O)=O + N[C]=O     347.8
C-N   CS([NH])(=O)=O + [CH2]C(N)=O  357.0
C-H   CS(=O)(=O)N[CH]C(N)=O + [H]   360.2
N-H   CS(=O)(=O)[N]CC(N)=O + [H]    420.3
C-N   CS(=O)(=O)NC[C]=O + [NH2]     421.5
C-H   [CH2]S(=O)(=O)NCC(N)=O + [H]  434.4
N-H   CS(=O)(=O)NCC([NH])=O + [H]   474.5